Computed isomers (gas phase, 298.15 K):

C9H10N2O5S (±0.012 eV)

isomer: relative enthalpy (eV)
COC(=O)[C@@H]1C[C@]2(OCc3csnn3)O[C@@H]2O1: 0.000
COC(=O)[C@@H]1C[C@@]2(OCc3csnn3)O[C@H]2O1: 0.057

C18H21N3O2 (±0.014 eV)

O=C(Nc1cccc2nccnc12)[C@@H]1CCC[C@@H]2CCOC[C@H]21: 0.000
O=C(Nc1cccc2nccnc12)[C@@H]1CCC[C@H]2CCOC[C@H]21: 0.269
O=C(Nc1cccc2nccnc12)[C@@H]1CCC[C@H]2CCOC[C@@H]21: 0.291
O=C(Nc1cccc2nccnc12)[C@@H]1CCC[C@@H]2CCOC[C@@H]21: 0.349

C5H9F3NO2P (±0.01 eV)

CP(C)C/C(=N\O)OC(F)(F)F: 0.000
CP(C)C/C(=N/O)OC(F)(F)F: 0.110

C7H12F3O2P (±0.02 eV)

CC(=O)O[C@@H](CC(F)(F)F)P(C)C: 0.000
CP(C)[C@@H](O)CC(=O)CC(F)(F)F: 0.589
CP(C)O[C@@H]1CC[C@H]1OC(F)(F)F: 0.809